Conformers (computed, isolated molecules, atoms numbered as in the SMILES, hydrogens last, ±0.4 kJ/mol)

CN[C@@H]1S[C@@H](Oc2cnon2)[C@H](C)[C@]1(C)OC

conformer  shape                                                                                                         ΔE (kJ/mol)
1          C1-N2-C3-S4 -66°; S4-C5-O6-C7 -72°; C5-O6-C7-C8 179°; C12-C14-O16-C17 148°                                    0.0
2          C1-N2-C3-S4 -57°; S4-C5-O6-C7 -71°; C5-O6-C7-C8 177°; C12-C14-O16-C17 174°                                    4.6
3          C1-N2-C3-S4 -63°; S4-C5-O6-C7 58°; C5-O6-C7-C8 -170°; C12-C14-O16-C17 103°                                    6.7
4          C1-N2-C3-S4 -78°; S4-C5-O6-C7 -69°; C5-O6-C7-C8 177°; C12-C14-O16-C17 171°                                    9.8
5          C1-N2-C3-S4 -80°; S4-C5-O6-C7 -162°; C5-O6-C7-C8 175°; C12-C14-O16-C17 172°; hydrogen bond N2-H···O16 2.20 Å  11.5

CN[C@@H]1S[C@H](Oc2cnon2)[C@@H](C)[C@]1(C)OC

conformer  shape                                                                                                         ΔE (kJ/mol)
1          C1-N2-C3-S4 -58°; S4-C5-O6-C7 71°; C5-O6-C7-C8 -179°; C12-C14-O16-C17 -178°                                   0.0
2          C1-N2-C3-S4 -61°; S4-C5-O6-C7 -60°; C5-O6-C7-C8 169°; C12-C14-O16-C17 -177°; hydrogen bond N2-H···N11 2.30 Å  2.0
3          C1-N2-C3-S4 -75°; S4-C5-O6-C7 70°; C5-O6-C7-C8 -179°; C12-C14-O16-C17 175°                                    2.3
4          C1-N2-C3-S4 -58°; S4-C5-O6-C7 135°; C5-O6-C7-C8 -175°; C12-C14-O16-C17 -179°                                  8.7
5          C1-N2-C3-S4 -77°; S4-C5-O6-C7 -63°; C5-O6-C7-C8 5°; C12-C14-O16-C17 174°                                      12.8

OCCC1=C[C@@H]1C(F)(F)F

conformer  shape                                                                     ΔE (kJ/mol)
1          H11-O1-C2-C3 74°; O1-C2-C3-C4 -65°; C2-C3-C4-C5 115°; C5-C6-C7-F8 88°     0.0
2          H11-O1-C2-C3 -82°; O1-C2-C3-C4 71°; C2-C3-C4-C5 138°; C5-C6-C7-F8 -30°    2.2
3          H11-O1-C2-C3 59°; O1-C2-C3-C4 -65°; C2-C3-C4-C5 -6°; C5-C6-C7-F8 -30°     6.4
4          H11-O1-C2-C3 180°; O1-C2-C3-C4 178°; C2-C3-C4-C5 123°; C5-C6-C7-F8 -153°  6.5
5          H11-O1-C2-C3 -60°; O1-C2-C3-C4 65°; C2-C3-C4-C5 -110°; C5-C6-C7-F8 92°    6.7

Cc1c(CC[C@@H]2CO[C@@H]3CC[C@H]23)nnc([N+](=O)[O-])c1C(F)(F)F

conformer  shape                                                                                              ΔE (kJ/mol)
1          C2-C3-C4-C5 -70°; C3-C4-C5-C6 -59°; C4-C5-C6-C7 -165°; N14-C15-N16-O17 -78°; C15-C19-C20-F21 108°  0.0
2          C2-C3-C4-C5 89°; C3-C4-C5-C6 178°; C4-C5-C6-C7 178°; N14-C15-N16-O17 -77°; C15-C19-C20-F21 109°    1.7
3          C2-C3-C4-C5 72°; C3-C4-C5-C6 57°; C4-C5-C6-C7 175°; N14-C15-N16-O17 -100°; C15-C19-C20-F21 13°     2.1
4          C2-C3-C4-C5 -77°; C3-C4-C5-C6 176°; C4-C5-C6-C7 176°; N14-C15-N16-O17 101°; C15-C19-C20-F21 -132°  3.9
5          C2-C3-C4-C5 88°; C3-C4-C5-C6 -175°; C4-C5-C6-C7 -62°; N14-C15-N16-O17 103°; C15-C19-C20-F21 -133°  4.9

Cc1c(CC[C@@H]2CO[C@H]3CC[C@@H]23)nnc([N+](=O)[O-])c1C(F)(F)F

conformer  shape                                                                                             ΔE (kJ/mol)
1          C2-C3-C4-C5 -143°; C3-C4-C5-C6 69°; C4-C5-C6-C7 42°; N14-C15-N16-O17 99°; C15-C19-C20-F21 113°    0.0
2          C2-C3-C4-C5 144°; C3-C4-C5-C6 -79°; C4-C5-C6-C7 54°; N14-C15-N16-O17 75°; C15-C19-C20-F21 134°    4.1
3          C2-C3-C4-C5 -76°; C3-C4-C5-C6 178°; C4-C5-C6-C7 -72°; N14-C15-N16-O17 103°; C15-C19-C20-F21 108°  5.3
4          C2-C3-C4-C5 91°; C3-C4-C5-C6 178°; C4-C5-C6-C7 59°; N14-C15-N16-O17 102°; C15-C19-C20-F21 -12°    5.5
5          C2-C3-C4-C5 -87°; C3-C4-C5-C6 -64°; C4-C5-C6-C7 -69°; N14-C15-N16-O17 -104°; C15-C19-C20-F21 13°  5.9

CN(/C=C\[S@@](C)=O)Cc1ccc(N)cc1

conformer  shape                                                                                            ΔE (kJ/mol)
1          C1-N2-C3-C4 2°; C3-C4-S5-C6 166°; C1-N2-C8-C9 63°; N2-C8-C9-C10 35°; C11-C12-N13-H28 -155°       0.0
2          C1-N2-C3-C4 1°; C3-C4-S5-C6 159°; C1-N2-C8-C9 -64°; N2-C8-C9-C10 133°; C11-C12-N13-H28 -26°      0.2
3          C1-N2-C3-C4 0°; C3-C4-S5-C6 160°; C1-N2-C8-C9 -64°; N2-C8-C9-C10 134°; C11-C12-N13-H28 27°       0.4
4          C1-N2-C3-C4 -178°; C3-C4-S5-C6 120°; C1-N2-C8-C9 107°; N2-C8-C9-C10 158°; C11-C12-N13-H28 -156°  2.0
5          C1-N2-C3-C4 170°; C3-C4-S5-C6 120°; C1-N2-C8-C9 121°; N2-C8-C9-C10 156°; C11-C12-N13-H28 -157°   2.1